Reaction energies, calculated (gas phase, 298.15 K, ±0.03 eV)

reaction	reaction enthalpy (eV)
CN=Cc1ncccc1OC(C)=O + water, O ⇌ CC(=O)Oc1cccnc1C=O + methylamine, CN	0.274
formaldehyde, C=O + CC(=O)Oc1cccnc1C ⇌ CC(=O)Oc1cccnc1C=O + methane, C	-0.402
CC(=O)Oc1cccnc1C(=O)O + water, O ⇌ CC(=O)Oc1cccnc1C=O + hydrogen peroxide, OO	3.806
O=Cc1ncccc1OC(=O)CCl + hydrogen chloride, Cl ⇌ CC(=O)Oc1cccnc1C=O + chlorine, ClCl	0.984
CC(=O)Oc1c(Cl)ccnc1C=O + hydrogen chloride, Cl ⇌ CC(=O)Oc1cccnc1C=O + chlorine, ClCl	1.179
CC(=O)Oc1cccnc1C=NO + water, O ⇌ CC(=O)Oc1cccnc1C=O + hydroxylamine, NO	0.565
CC(=O)Oc1ccc(Cl)nc1C=O + hydrogen chloride, Cl ⇌ CC(=O)Oc1cccnc1C=O + chlorine, ClCl	1.282
acetic acid, CC(=O)O + O=Cc1ncccc1O ⇌ CC(=O)Oc1cccnc1C=O + water, O	0.411
Cn1nnc2c1OC2Cl + hydrogen chloride, Cl ⇌ Cn1nnc2c1OC2 + chlorine, ClCl	1.234
ClCn1nnc2c1OC2 + hydrogen chloride, Cl ⇌ Cn1nnc2c1OC2 + chlorine, ClCl	1.122
1-propanol, CCCO + O=CNc1cccc(Cl)c1 ⇌ O=C(CCO)Nc1cccc(Cl)c1 + methane, C	-0.490
O=C(CCO)Nc1cc(Cl)cc([N+](=O)[O-])c1 + water, O ⇌ O=C(CCO)Nc1cccc(Cl)c1 + nitric acid, O[N+](=O)[O-]	1.265
O=C(Nc1cccc(Cl)c1)C(Cl)CO + hydrogen chloride, Cl ⇌ O=C(CCO)Nc1cccc(Cl)c1 + chlorine, ClCl	1.239
C=CC(=O)Nc1cccc(Cl)c1 + water, O ⇌ O=C(CCO)Nc1cccc(Cl)c1	-0.453
O=CCC(=O)Nc1cccc(Cl)c1 + hydrogen, [H][H] ⇌ O=C(CCO)Nc1cccc(Cl)c1	-0.816
O=C(CC(O)Cl)Nc1cccc(Cl)c1 + hydrogen chloride, Cl ⇌ O=C(CCO)Nc1cccc(Cl)c1 + chlorine, ClCl	1.487
O=C(CCO)Nc1cc(Cl)cc(Cl)c1 + hydrogen chloride, Cl ⇌ O=C(CCO)Nc1cccc(Cl)c1 + chlorine, ClCl	1.231
O=C(CCO)Nc1ccc(Cl)c(Cl)c1 + hydrogen chloride, Cl ⇌ O=C(CCO)Nc1cccc(Cl)c1 + chlorine, ClCl	1.161
CCOc1ncn[nH]1 + methanol, CO ⇌ OCCOc1ncn[nH]1 + methane, C	-0.284
ethanol, CCO + COc1ncn[nH]1 ⇌ OCCOc1ncn[nH]1 + methane, C	-0.296
C=COc1ncn[nH]1 + water, O ⇌ OCCOc1ncn[nH]1	-0.446
OCCOc1nc(Cl)n[nH]1 + hydrogen chloride, Cl ⇌ OCCOc1ncn[nH]1 + chlorine, ClCl	1.147
OC(Cl)COc1ncn[nH]1 + hydrogen chloride, Cl ⇌ OCCOc1ncn[nH]1 + chlorine, ClCl	1.441
O=[N+]([O-])c1n[nH]c(OCCO)n1 + water, O ⇌ OCCOc1ncn[nH]1 + nitric acid, O[N+](=O)[O-]	0.940
O=CCOc1ncn[nH]1 + hydrogen, [H][H] ⇌ OCCOc1ncn[nH]1	-0.951
OCC(Cl)Oc1ncn[nH]1 + hydrogen chloride, Cl ⇌ OCCOc1ncn[nH]1 + chlorine, ClCl	1.250
C#Cc1ccc(Cc2ccc(Cl)cc2)s1 + hydrogen chloride, Cl ⇌ C#Cc1ccc(Cc2ccccc2)s1 + chlorine, ClCl	1.268
C#Cc1ccc(Cc2cccc(Cl)c2)s1 + hydrogen chloride, Cl ⇌ C#Cc1ccc(Cc2ccccc2)s1 + chlorine, ClCl	1.274
C#Cc1ccc(Cc2ccc([N+](=O)[O-])cc2)s1 + water, O ⇌ C#Cc1ccc(Cc2ccccc2)s1 + nitric acid, O[N+](=O)[O-]	1.323
C=Cc1ccc(Cc2ccccc2)s1 ⇌ C#Cc1ccc(Cc2ccccc2)s1 + hydrogen, [H][H]	1.832
acetylene, C#C + Cc1ccc(Cc2ccccc2)s1 ⇌ C#Cc1ccc(Cc2ccccc2)s1 + methane, C	-0.341
C#Cc1ccc(C)s1 + toluene, Cc1ccccc1 ⇌ C#Cc1ccc(Cc2ccccc2)s1 + methane, C	-0.109
C#Cc1ccc(C(Cl)c2ccccc2)s1 + hydrogen chloride, Cl ⇌ C#Cc1ccc(Cc2ccccc2)s1 + chlorine, ClCl	1.186
C#Cc1ccc(Cc2ccccc2[N+](=O)[O-])s1 + water, O ⇌ C#Cc1ccc(Cc2ccccc2)s1 + nitric acid, O[N+](=O)[O-]	1.231